Conformers of COC[Si@@](C)(CC(=O)O[C@@H]1CCCO1)c1nnc(F)n1C#N (calculated, isolated molecules, atoms numbered as in the SMILES, hydrogens last, machine-learned potential, ±0.1 kcal/mol):

| conformer | shape | relative energy (kcal/mol) |
| --- | --- | --- |
| 1 | C1-O2-C3-Si4 178°; O2-C3-Si4-C5 170°; C3-Si4-C6-C7 177°; Si4-C6-C7-O8 104°; C6-C7-O9-C10 179° | 0.00 |
| 2 | C1-O2-C3-Si4 178°; O2-C3-Si4-C5 66°; C3-Si4-C6-C7 70°; Si4-C6-C7-O8 114°; C6-C7-O9-C10 -174° | 0.83 |
| 3 | C1-O2-C3-Si4 -178°; O2-C3-Si4-C5 -66°; C3-Si4-C6-C7 170°; Si4-C6-C7-O8 -79°; C6-C7-O9-C10 -168° | 0.93 |
| 4 | C1-O2-C3-Si4 -176°; O2-C3-Si4-C5 176°; C3-Si4-C6-C7 166°; Si4-C6-C7-O8 -2°; C6-C7-O9-C10 179° | 1.78 |
| 5 | C1-O2-C3-Si4 77°; O2-C3-Si4-C5 40°; C3-Si4-C6-C7 178°; Si4-C6-C7-O8 124°; C6-C7-O9-C10 -176° | 1.95 |